Calculated geometry of CN(C)[C@@](F)(Sc1ncn[nH]1)[C@@H](O)C(C)(C)C, C10H19FN4OS (isolated molecules, Å, at the energy minimum):

36
CN(C)[C@@](F)(Sc1ncn[nH]1)[C@@H](O)C(C)(C)C
H 0.08 -3.44 -0.55
H -0.54 2.60 1.82
N 1.56 2.07 -2.04
N 3.78 1.65 -2.20
C 0.10 -0.79 -0.59
H 3.06 3.59 -1.86
H -0.19 1.96 -1.08
F 1.19 -1.47 -0.09
H -2.22 -1.15 -2.21
H 1.03 1.93 2.28
H 0.02 -0.62 3.49
H -0.63 -3.03 -2.12
C 0.29 -0.68 2.44
C -0.78 -3.01 -1.04
H 1.07 0.86 0.24
S 0.52 -0.45 -2.42
H -1.66 -3.60 -0.80
H -0.34 1.78 3.37
C -1.94 0.25 1.83
C -2.24 -1.10 -1.12
C 2.83 2.55 -2.01
C -0.43 0.44 1.68
H 3.51 -0.37 -2.48
H -2.26 -0.73 1.49
H -2.21 0.34 2.89
C -0.05 1.77 2.32
O -0.76 1.51 -0.44
H -2.49 1.02 1.28
C 1.75 0.77 -2.25
N -1.02 -1.66 -0.54
H -0.01 -1.67 2.07
H -2.37 -0.07 -0.82
H 1.37 -0.59 2.35
C 0.02 0.53 0.21
N 3.06 0.52 -2.34
H -3.09 -1.69 -0.76

Rotational constants (GHz): 0.608, 0.365, 0.290